**Conformers, calculated (gas phase, atoms numbered as in the SMILES, hydrogens last, from a machine-learned potential, ±0.4 kJ/mol)**

**CCS(=O)(=O)c1nn([Si](C)(C)C)nc1N(C)C**

conformer,shape,relative energy (kJ/mol)
1,C1-C2-S3-O4 -176°; C2-S3-C6-N7 24°; N7-N8-Si9-C10 -1°; N13-C14-N15-C16 138°,0.0
2,C1-C2-S3-O4 -176°; C2-S3-C6-N7 23°; N7-N8-Si9-C10 86°; N13-C14-N15-C16 139°,0.4
3,C1-C2-S3-O4 -65°; C2-S3-C6-N7 19°; N7-N8-Si9-C10 -11°; N13-C14-N15-C16 140°,2.2
4,C1-C2-S3-O4 47°; C2-S3-C6-N7 118°; N7-N8-Si9-C10 -163°; N13-C14-N15-C16 -10°,2.6
5,C1-C2-S3-O4 60°; C2-S3-C6-N7 118°; N7-N8-Si9-C10 35°; N13-C14-N15-C16 118°,5.3

**C#C[C@@H](F)[C@@](C)(CS)c1ccc(C#N)c(S(=O)(=O)NP(C)C)c1**

conformer,shape,relative energy (kJ/mol)
1,C2-C3-C5-C6 -64°; C3-C5-C7-S8 59°; C5-C7-S8-H31 70°; C3-C5-C9-C10 1°; C12-C15-S16-O17 -169°,0.0
2,C2-C3-C5-C6 -178°; C3-C5-C7-S8 -179°; C5-C7-S8-H31 -69°; C3-C5-C9-C10 96°; C12-C15-S16-O17 171°,0.9
3,C2-C3-C5-C6 -63°; C3-C5-C7-S8 62°; C5-C7-S8-H31 75°; C3-C5-C9-C10 2°; C12-C15-S16-O17 55°,2.3
4,C2-C3-C5-C6 -59°; C3-C5-C7-S8 173°; C5-C7-S8-H31 81°; C3-C5-C9-C10 114°; C12-C15-S16-O17 -57°,3.2
5,C2-C3-C5-C6 -61°; C3-C5-C7-S8 57°; C5-C7-S8-H31 63°; C3-C5-C9-C10 172°; C12-C15-S16-O17 -57°,7.4

**C#C[C@@H](F)[C@](C)(CS)c1ccc(C#N)c(S(=O)(=O)NP(C)C)c1**

conformer,shape,relative energy (kJ/mol)
1,C2-C3-C5-C6 -62°; C3-C5-C7-S8 -177°; C5-C7-S8-H31 67°; C3-C5-C9-C10 62°; C12-C15-S16-O17 -172°,0.0
2,C2-C3-C5-C6 -55°; C3-C5-C7-S8 -61°; C5-C7-S8-H31 86°; C3-C5-C9-C10 5°; C12-C15-S16-O17 -57°,1.6
3,C2-C3-C5-C6 59°; C3-C5-C7-S8 -79°; C5-C7-S8-H31 67°; C3-C5-C9-C10 -2°; C12-C15-S16-O17 57°,12.7
4,C2-C3-C5-C6 176°; C3-C5-C7-S8 56°; C5-C7-S8-H31 76°; C3-C5-C9-C10 -179°; C12-C15-S16-O17 173°,14.0
5,C2-C3-C5-C6 57°; C3-C5-C7-S8 -176°; C5-C7-S8-H31 -75°; C3-C5-C9-C10 75°; C12-C15-S16-O17 49°,16.9